Calculated geometry and vibrations of O=C(O)C[C@H](O)C(=O)Cc1ccncc1, C10H11NO4 (isolated molecules, Å, at the energy minimum)

Harmonic vibrations (cm^-1): 25, 30, 42, 52, 77, 95, 196, 212, 241, 310, 353, 359, 385, 406, 468, 504, 544, 547, 574, 622, 648, 677, 679, 732, 760, 791, 828, 860, 882, 890, 941, 957, 983, 1005, 1009, 1027, 1094, 1101, 1122, 1138, 1182, 1219, 1229, 1236, 1244, 1272, 1290, 1306, 1332, 1365, 1374, 1431, 1446, 1447, 1466, 1473, 1531, 1610, 1645, 1768, 1790, 3058, 3075, 3078, 3141, 3143, 3172, 3174, 3191, 3203, 3729, 3764
Zero-point energy: 128.0 kcal/mol
Entropy at 298.15 K (vibrations below 60 cm^-1 counted as 60): 494.3 J/(mol K)
Rotational constants (GHz): 1.600, 0.298, 0.282

26
C10H11NO4
N 3.201 0.745 -2.568
O -0.393 0.891 1.997
H -3.300 0.499 -0.437
H 3.961 2.213 -1.346
C -0.211 0.138 1.067
C 3.313 1.347 -1.380
C 1.829 -0.198 -0.301
O -2.827 -1.307 1.866
C 2.405 -0.325 -2.624
H 1.061 -1.691 -1.647
O -4.102 0.497 2.205
H -1.796 -1.822 0.212
O -1.356 -1.339 -0.500
H 0.816 -1.717 0.811
C -1.254 -0.004 -0.048
C -3.155 -0.185 1.552
C 2.656 0.921 -0.233
H 2.322 -0.804 -3.591
H 1.652 -0.512 1.819
H -2.496 1.623 0.660
C 1.068 -0.663 0.914
H 2.788 1.453 0.699
C -2.589 0.575 0.387
C 1.704 -0.830 -1.535
H -0.878 0.572 -0.897
H -4.418 -0.075 2.916